## Bonds broken and formed, calculated (isolated molecules, 298.15 K, bond dissociation enthalpies in kcal/mol, ±0.5 kcal/mol)

C=CC(=O)OCCC#N + hydrogen chloride, Cl → C=CC(=O)OCCCl + hydrogen cyanide, C#N: ΔH 12.9 kcal/mol
  broken: C-C in C=CC(=O)OCCC#N 120.8, Cl-H in hydrogen chloride, Cl 103.0
  formed: C-Cl in C=CC(=O)OCCCl 84.6, C-H in hydrogen cyanide, C#N 126.3